## Computed molecules in contact (isolated molecules, best geometry found, against the relaxed molecules far apart, ±0.4 kJ/mol)

pair	energy gained on contact (kJ/mol)	closest contact
CC(C)=N with c1ccccc1	14	H···C 2.71 Å
CS[C@@H](C)Cl with ClC(Cl)Cl	22	S···H 2.74 Å
C#CCC(=O)Br with Fc1ccccc1	23	H···C 2.77 Å
CS[C@@](C)(N)O with CSC	28	H···S 2.31 Å
COCOCF with O=c1cccc[nH]1	31	O···H 1.89 Å
CN(C)CCN with CC(N)=O	42	N···H 1.95 Å

23
CC(C)=N and c1ccccc1, energy gained on contact 14 kJ/mol
C 3.648 -0.375 -0.319
C 2.168 -0.546 -0.145
C 1.297 0.203 -1.116
N 1.735 -1.296 0.791
H 3.952 -0.705 -1.313
H 3.919 0.679 -0.237
H 4.182 -0.947 0.433
H 0.241 0.034 -0.915
H 1.500 1.273 -1.056
H 1.521 -0.107 -2.137
H 0.716 -1.304 0.778
C -1.500 0.081 1.692
C -1.969 -1.019 0.979
C -2.540 -0.842 -0.277
C -2.646 0.435 -0.819
C -2.180 1.534 -0.106
C -1.606 1.357 1.149
H -1.049 -0.058 2.664
H -1.888 -2.011 1.402
H -2.903 -1.696 -0.831
H -3.092 0.573 -1.794
H -2.264 2.526 -0.527
H -1.241 2.211 1.703

17
CS[C@@H](C)Cl and ClC(Cl)Cl, energy gained on contact 22 kJ/mol
C -0.729 2.032 -0.429
S 0.556 0.842 -0.844
C -0.463 -0.531 -1.376
C 0.410 -1.621 -1.958
Cl -1.435 -1.211 -0.011
H -1.285 2.322 -1.318
H -1.395 1.615 0.321
H -0.226 2.902 -0.015
H -1.202 -0.179 -2.091
H 0.942 -1.237 -2.827
H 1.135 -1.961 -1.220
H -0.204 -2.467 -2.258
Cl 0.058 -1.438 3.634
C 0.760 -0.126 2.698
Cl 2.504 -0.053 2.922
Cl 0.013 1.415 3.124
H 0.561 -0.304 1.650

21
C#CCC(=O)Br and Fc1ccccc1, energy gained on contact 23 kJ/mol
C -2.615 -2.160 -0.339
C -2.042 -1.211 -0.807
C -1.355 -0.066 -1.385
C -0.213 -0.465 -2.292
O 0.220 -1.542 -2.498
Br 0.560 1.117 -3.161
H -3.119 -2.999 0.072
H -0.927 0.572 -0.608
H -2.035 0.558 -1.966
F 2.203 2.602 -0.056
C 1.584 1.559 0.515
C 0.579 1.804 1.434
C -0.059 0.715 2.024
C 0.308 -0.583 1.687
C 1.320 -0.798 0.755
C 1.970 0.278 0.160
H 0.313 2.822 1.677
H -0.846 0.887 2.744
H -0.198 -1.423 2.137
H 1.598 -1.805 0.480
H 2.753 0.139 -0.571